Interaction energies of F[C@@H]1CCCO1 and ethane, CC, C···C, computed (isolated molecules, molecules kept rigid in the shapes that they have in contact, zero with the same shapes far apart, from a machine-learned potential, ±0.4 kJ/mol):

distance (Å)  energy (kJ/mol)
3.30          -2.6
3.50          -7.8
3.70          -9.0
3.90          -8.4
4.10          -7.2
4.40          -5.3
4.70          -3.8
5.20          -2.1
5.70          -1.2
6.70          -0.5
7.70          -0.2
9.70          0.0